## Computed bonds broken and formed (gas phase, 298.15 K, bond dissociation enthalpies in kJ/mol, ±1.9 kJ/mol)

CSC=C=CCN + S (hydrogen sulfide) → NCS + C=C=CSC: ΔH 20.3 kJ/mol
  broken: C-C in CSC=C=CCN 287.0, S-H in S (hydrogen sulfide) 380.5
  formed: C-S in NCS 288.9, C-H in C=C=CSC 358.3